# Isomers (computed, isolated molecules, 298.15 K, machine-learned potential, ±0.6 kcal/mol)

## C9H18N2O2S

isomer                                    ΔH relative to the lowest isomer listed (kcal/mol)
CN[C@@H]1CC[C@H](CO)[C@@H](NC(C)=O)S1     0.0
CS(=O)(=O)[C@@]12CCNC[C@@H]1CCNC2         20.7
ON[C@@H](O)C[C@@H]1CCN[C@@H]2CSC[C@@H]12  40.6

## C10H17NO

isomer                        ΔH relative to the lowest isomer listed (kcal/mol)
NC(=O)C1C[C@@H]2CCCC[C@H]2C1  0.0
COC[C@H]1CC[C@H](CC#N)CC1     31.3
C=C(C)CC(=O)/N=C/C(C)(C)C     36.0
CC#CCN(C=O)CC(C)(C)C          54.1
C=CCC(=C)CO/C=C/N(C)C         86.5

## C10H11NOS

isomer                     ΔH relative to the lowest isomer listed (kcal/mol)
C=C(/C=C\NC(C)=O)c1cccs1   0.0
C=C(S)CO/C=C\c1ccncc1      25.3
C[S@@](=O)CC#Cc1ccc(N)cc1  36.5